## Enthalpies of homolysis, computed (isolated molecules, 298.15 K, from a machine-learned potential, ±0.02 eV)

### CN(CC#N)C(=O)CS

| bond | radicals formed | enthalpy of homolysis (eV) |
| --- | --- | --- |
| C-N | methyl radical ([CH3]) + N#CC[N]C(=O)CS | 3.925 |
| C-N | C[N]C(=O)CS + [CH2]C#N | 3.443 |
| C-C | [CH2]N(C)C(=O)CS + [C]#N | 4.751 |
| C-N | C[N]CC#N + O=[C]CS | 3.940 |
| C-C | CN([C]=O)CC#N + [CH2]S | 3.445 |
| C-S | [CH2]C(=O)N(C)CC#N + sulfanyl radical ([SH]) | 3.055 |
| C-H | [CH2]N(CC#N)C(=O)CS + hydrogen atom ([H]) | 4.092 |
| C-H | CN([CH]C#N)C(=O)CS + hydrogen atom ([H]) | 3.654 |
| C-H | CN(CC#N)C(=O)[CH]S + hydrogen atom ([H]) | 3.663 |
| S-H | CN(CC#N)C(=O)C[S] + hydrogen atom ([H]) | 3.816 |

### CN(CC=O)C(=O)CF

| bond | radicals formed | enthalpy of homolysis (eV) |
| --- | --- | --- |
| C-N | methyl radical ([CH3]) + O=CC[N]C(=O)CF | 3.976 |
| C-N | C[N]C(=O)CF + [CH2]C=O | 3.587 |
| C-C | [CH2]N(C)C(=O)CF + formyl radical ([CH]=O) | 3.291 |
| C-N | C[N]CC=O + O=[C]CF | 3.970 |
| C-C | CN([C]=O)CC=O + [CH2]F | 3.682 |
| C-F | [CH2]C(=O)N(C)CC=O + fluorine atom ([F]) | 4.581 |
| C-H | [CH2]N(CC=O)C(=O)CF + hydrogen atom ([H]) | 4.120 |
| C-H | CN([CH]C=O)C(=O)CF + hydrogen atom ([H]) | 3.626 |
| C-H | CN(C[C]=O)C(=O)CF + hydrogen atom ([H]) | 3.884 |
| C-H | CN(CC=O)C(=O)[CH]F + hydrogen atom ([H]) | 4.125 |

### CN(CC=O)C(=O)CN

| bond | radicals formed | enthalpy of homolysis (eV) |
| --- | --- | --- |
| C-N | methyl radical ([CH3]) + NCC(=O)[N]CC=O | 3.855 |
| C-N | C[N]C(=O)CN + [CH2]C=O | 3.566 |
| C-C | [CH2]N(C)C(=O)CN + formyl radical ([CH]=O) | 3.259 |
| C-N | C[N]CC=O + NC[C]=O | 3.945 |
| C-C | CN([C]=O)CC=O + [CH2]N | 3.480 |
| C-N | [CH2]C(=O)N(C)CC=O + amino radical ([NH2]) | 3.610 |
| C-H | [CH2]N(CC=O)C(=O)CN + hydrogen atom ([H]) | 4.056 |
| C-H | CN([CH]C=O)C(=O)CN + hydrogen atom ([H]) | 3.602 |
| C-H | CN(C[C]=O)C(=O)CN + hydrogen atom ([H]) | 3.878 |
| C-H | CN(CC=O)C(=O)[CH]N + hydrogen atom ([H]) | 3.515 |
| N-H | CN(CC=O)C(=O)C[NH] + hydrogen atom ([H]) | 4.338 |

### CN(CC=O)C(=O)CO

| bond | radicals formed | enthalpy of homolysis (eV) |
| --- | --- | --- |
| C-N | methyl radical ([CH3]) + O=CC[N]C(=O)CO | 3.947 |
| C-N | C[N]C(=O)CO + [CH2]C=O | 3.629 |
| C-C | [CH2]N(C)C(=O)CO + formyl radical ([CH]=O) | 3.268 |
| C-N | C[N]CC=O + O=[C]CO | 4.099 |
| C-C | CN([C]=O)CC=O + [CH2]O | 3.725 |
| C-O | [CH2]C(=O)N(C)CC=O + hydroxyl radical ([OH]) | 4.040 |
| C-H | [CH2]N(CC=O)C(=O)CO + hydrogen atom ([H]) | 4.086 |
| C-H | CN([CH]C=O)C(=O)CO + hydrogen atom ([H]) | 3.619 |
| C-H | CN(C[C]=O)C(=O)CO + hydrogen atom ([H]) | 3.888 |
| C-H | CN(CC=O)C(=O)[CH]O + hydrogen atom ([H]) | 3.690 |
| O-H | CN(CC=O)C(=O)C[O] + hydrogen atom ([H]) | 4.748 |

### CN(CC=O)C(=O)CS

| bond | radicals formed | enthalpy of homolysis (eV) |
| --- | --- | --- |
| C-N | methyl radical ([CH3]) + O=CC[N]C(=O)CS | 3.937 |
| C-N | C[N]C(=O)CS + [CH2]C=O | 3.561 |
| C-C | [CH2]N(C)C(=O)CS + formyl radical ([CH]=O) | 3.271 |
| C-N | C[N]CC=O + O=[C]CS | 3.963 |
| C-C | CN([C]=O)CC=O + [CH2]S | 3.453 |
| C-S | [CH2]C(=O)N(C)CC=O + sulfanyl radical ([SH]) | 3.063 |
| C-H | [CH2]N(CC=O)C(=O)CS + hydrogen atom ([H]) | 4.077 |
| C-H | CN([CH]C=O)C(=O)CS + hydrogen atom ([H]) | 3.583 |
| C-H | CN(C[C]=O)C(=O)CS + hydrogen atom ([H]) | 3.881 |
| C-H | CN(CC=O)C(=O)[CH]S + hydrogen atom ([H]) | 3.668 |
| S-H | CN(CC=O)C(=O)C[S] + hydrogen atom ([H]) | 3.805 |

### CN(CCN)C(=O)CN

| bond | radicals formed | enthalpy of homolysis (eV) |
| --- | --- | --- |
| C-N | methyl radical ([CH3]) + NCC[N]C(=O)CN | 3.786 |
| C-N | C[N]C(=O)CN + [CH2]CN | 3.930 |
| C-C | [CH2]N(C)C(=O)CN + [CH2]N | 3.260 |
| C-N | [CH2]CN(C)C(=O)CN + amino radical ([NH2]) | 3.782 |
| C-N | C[N]CCN + NC[C]=O | 3.885 |
| C-C | CN([C]=O)CCN + [CH2]N | 3.416 |
| C-N | [CH2]C(=O)N(C)CCN + amino radical ([NH2]) | 3.615 |
| C-H | [CH2]N(CCN)C(=O)CN + hydrogen atom ([H]) | 4.034 |
| C-H | CN([CH]CN)C(=O)CN + hydrogen atom ([H]) | 4.183 |
| C-H | CN(C[CH]N)C(=O)CN + hydrogen atom ([H]) | 3.989 |
| N-H | CN(CC[NH])C(=O)CN + hydrogen atom ([H]) | 4.311 |
| C-H | CN(CCN)C(=O)[CH]N + hydrogen atom ([H]) | 3.520 |
| N-H | CN(CCN)C(=O)C[NH] + hydrogen atom ([H]) | 4.310 |